Conformers of N[C@@H](O)CCF, calculated (gas phase, atoms numbered as in the SMILES, hydrogens last, from a machine-learned potential, ±0.4 kJ/mol)

| conformer | shape | energy above the lowest (kJ/mol) |
| --- | --- | --- |
| 1 | H7-N1-C2-O3 -58°; N1-C2-O3-H10 167°; N1-C2-C4-C5 168°; C2-C4-C5-F6 61° | 0.0 |
| 2 | H7-N1-C2-O3 -57°; N1-C2-O3-H10 76°; N1-C2-C4-C5 -50°; C2-C4-C5-F6 -54° | 0.9 |
| 3 | H7-N1-C2-O3 162°; N1-C2-O3-H10 -44°; N1-C2-C4-C5 178°; C2-C4-C5-F6 -64° | 2.6 |
| 4 | H7-N1-C2-O3 -85°; N1-C2-O3-H10 -35°; N1-C2-C4-C5 -64°; C2-C4-C5-F6 69° | 2.6 |
| 5 | H7-N1-C2-O3 71°; N1-C2-O3-H10 41°; N1-C2-C4-C5 179°; C2-C4-C5-F6 -69° | 3.4 |